## Conformers, computed (gas phase, atoms numbered as in the SMILES, hydrogens last, machine-learned potential, ±0.004 eV)

### O=C(O)C[C@@H]1CCC=C[C@@H]1Cl

{"conformer": "1", "shape": "O1-C2-O3-H12 0°; O1-C2-C4-C5 11°; C2-C4-C5-C6 -176°", "delta_e_ev": 0.000}
{"conformer": "2", "shape": "O1-C2-O3-H12 -1°; O1-C2-C4-C5 -12°; C2-C4-C5-C6 -72°", "delta_e_ev": 0.018}
{"conformer": "3", "shape": "O1-C2-O3-H12 0°; O1-C2-C4-C5 100°; C2-C4-C5-C6 -68°", "delta_e_ev": 0.068}
{"conformer": "4", "shape": "O1-C2-O3-H12 -2°; O1-C2-C4-C5 -19°; C2-C4-C5-C6 -66°", "delta_e_ev": 0.083}
{"conformer": "5", "shape": "O1-C2-O3-H12 0°; O1-C2-C4-C5 111°; C2-C4-C5-C6 -54°", "delta_e_ev": 0.089}

### O=C(O)C[C@@H]1CCC=C[C@H]1Cl

{"conformer": "1", "shape": "O1-C2-O3-H12 -1°; O1-C2-C4-C5 -13°; C2-C4-C5-C6 -70°", "delta_e_ev": 0.000}
{"conformer": "2", "shape": "O1-C2-O3-H12 1°; O1-C2-C4-C5 11°; C2-C4-C5-C6 60°", "delta_e_ev": 0.019}
{"conformer": "3", "shape": "O1-C2-O3-H12 1°; O1-C2-C4-C5 124°; C2-C4-C5-C6 -60°", "delta_e_ev": 0.036}
{"conformer": "4", "shape": "O1-C2-O3-H12 0°; O1-C2-C4-C5 -3°; C2-C4-C5-C6 -166°", "delta_e_ev": 0.041}

### CC(=O)/C=C/[C@@H](O)Oc1ccccc1

{"conformer": "1", "shape": "C1-C2-C4-C5 0°; C4-C5-C6-O7 15°; C5-C6-O7-H21 58°; C5-C6-O8-C9 162°; C6-O8-C9-C10 13°", "delta_e_ev": 0.000}
{"conformer": "2", "shape": "C1-C2-C4-C5 2°; C4-C5-C6-O7 -124°; C5-C6-O7-H21 58°; C5-C6-O8-C9 163°; C6-O8-C9-C10 -167°", "delta_e_ev": 0.006}
{"conformer": "3", "shape": "C1-C2-C4-C5 -179°; C4-C5-C6-O7 15°; C5-C6-O7-H21 60°; C5-C6-O8-C9 161°; C6-O8-C9-C10 13°", "delta_e_ev": 0.025}
{"conformer": "4", "shape": "C1-C2-C4-C5 0°; C4-C5-C6-O7 110°; C5-C6-O7-H21 61°; C5-C6-O8-C9 162°; C6-O8-C9-C10 14°", "delta_e_ev": 0.032}
{"conformer": "5", "shape": "C1-C2-C4-C5 180°; C4-C5-C6-O7 109°; C5-C6-O7-H21 56°; C5-C6-O8-C9 162°; C6-O8-C9-C10 -165°", "delta_e_ev": 0.048}

### CC(=O)/C=C\[C@@H](O)Oc1ccccc1

{"conformer": "1", "shape": "C1-C2-C4-C5 -154°; C4-C5-C6-O7 -59°; C5-C6-O7-H21 55°; C5-C6-O8-C9 161°; C6-O8-C9-C10 -168°; hydrogen bond O7-H···O3 1.78 Å", "delta_e_ev": 0.000}
{"conformer": "2", "shape": "C1-C2-C4-C5 -156°; C4-C5-C6-O7 -57°; C5-C6-O7-H21 55°; C5-C6-O8-C9 161°; C6-O8-C9-C10 -166°; hydrogen bond O7-H···O3 1.77 Å", "delta_e_ev": 0.000}
{"conformer": "3", "shape": "C1-C2-C4-C5 162°; C4-C5-C6-O7 75°; C5-C6-O7-H21 -72°; C5-C6-O8-C9 162°; C6-O8-C9-C10 -167°; hydrogen bond O7-H···O3 2.01 Å", "delta_e_ev": 0.005}
{"conformer": "4", "shape": "C1-C2-C4-C5 -177°; C4-C5-C6-O7 119°; C5-C6-O7-H21 -180°; C5-C6-O8-C9 83°; C6-O8-C9-C10 -178°", "delta_e_ev": 0.117}

### C=C[C@@H](CO)C[C@@H](C=C)[S@@](C)=O

{"conformer": "1", "shape": "C1-C2-C3-C4 105°; C2-C3-C4-O5 -64°; C3-C4-O5-H19 52°; C2-C3-C6-C7 62°; C3-C6-C7-C8 78°", "delta_e_ev": 0.000}
{"conformer": "2", "shape": "C1-C2-C3-C4 -8°; C2-C3-C4-O5 -177°; C3-C4-O5-H19 42°; C2-C3-C6-C7 173°; C3-C6-C7-C8 -176°; hydrogen bond O5-H···O12 1.90 Å", "delta_e_ev": 0.018}
{"conformer": "3", "shape": "C1-C2-C3-C4 116°; C2-C3-C4-O5 -176°; C3-C4-O5-H19 77°; C2-C3-C6-C7 70°; C3-C6-C7-C8 78°", "delta_e_ev": 0.037}
{"conformer": "4", "shape": "C1-C2-C3-C4 -14°; C2-C3-C4-O5 72°; C3-C4-O5-H19 103°; C2-C3-C6-C7 168°; C3-C6-C7-C8 -28°; hydrogen bond O5-H···O12 1.92 Å", "delta_e_ev": 0.047}
{"conformer": "5", "shape": "C1-C2-C3-C4 107°; C2-C3-C4-O5 -63°; C3-C4-O5-H19 48°; C2-C3-C6-C7 170°; C3-C6-C7-C8 173°", "delta_e_ev": 0.048}

### C=C[C@@H](CO)C[C@@H](C=C)[S@](C)=O

{"conformer": "1", "shape": "C1-C2-C3-C4 -9°; C2-C3-C4-O5 67°; C3-C4-O5-H19 86°; C2-C3-C6-C7 -55°; C3-C6-C7-C8 119°; hydrogen bond O5-H···O12 1.81 Å", "delta_e_ev": 0.000}
{"conformer": "2", "shape": "C1-C2-C3-C4 -3°; C2-C3-C4-O5 -177°; C3-C4-O5-H19 -87°; C2-C3-C6-C7 -60°; C3-C6-C7-C8 119°; hydrogen bond O5-H···O12 1.88 Å", "delta_e_ev": 0.005}
{"conformer": "3", "shape": "C1-C2-C3-C4 107°; C2-C3-C4-O5 -63°; C3-C4-O5-H19 50°; C2-C3-C6-C7 66°; C3-C6-C7-C8 78°", "delta_e_ev": 0.119}
{"conformer": "4", "shape": "C1-C2-C3-C4 -110°; C2-C3-C4-O5 -169°; C3-C4-O5-H19 -82°; C2-C3-C6-C7 70°; C3-C6-C7-C8 76°", "delta_e_ev": 0.127}
{"conformer": "5", "shape": "C1-C2-C3-C4 99°; C2-C3-C4-O5 -60°; C3-C4-O5-H19 50°; C2-C3-C6-C7 72°; C3-C6-C7-C8 -64°", "delta_e_ev": 0.145}